**Heats of reaction, computed (gas phase, 298.15 K, machine-learned potential, ±0.7 kcal/mol)**

| reaction | reaction enthalpy (kcal/mol) | Gibbs energy of reaction (kcal/mol) | log10 K |
| --- | --- | --- | --- |
| COC(=O)C1CC(O)CCC1O = COC(=O)C1CC(O)CCC1=O + [H][H] (hydrogen) | 14.2 | 6.0 | -4.4 |
| CN=C1CCC(O)CC1C(=O)OC + O (water) = COC(=O)C1CC(O)CCC1=O + CN (methylamine) | 1.2 | 0.0 | -0.0 |
| C[Si](C)(CO)c1cccc2cc(C(O)C#N)c(C(Cl)c3ncon3)nc12 = C[Si](C)(CO)c1cccc2cc(C=O)c(C(Cl)c3ncon3)nc12 + C#N (hydrogen cyanide) | 9.0 | -2.8 | 2.1 |
| COC(O)c1cc2cccc([Si](C)(C)CO)c2nc1C(Cl)c1ncon1 = C[Si](C)(CO)c1cccc2cc(C=O)c(C(Cl)c3ncon3)nc12 + CO (methanol) | 10.9 | -3.1 | 2.2 |
| CC(=O)NN1CC(N)(Cl)CC1=O + Cl (hydrogen chloride) = CC(=O)NN1CC(N)CC1=O + ClCl (chlorine) | 33.6 | 33.3 | -24.4 |
| CC (ethane) + NC1CC(=O)N(NC=O)C1 = CC(=O)NN1CC(N)CC1=O + C (methane) | -10.4 | -9.7 | 7.1 |
| CC(=O)O (acetic acid) + CC(C)CCC(F)(F)F = CC(CCC(F)(F)F)CC(=O)O + C (methane) | -2.2 | 0.6 | -0.4 |
| CC(Cl)(CCC(F)(F)F)CC(=O)O + Cl (hydrogen chloride) = CC(CCC(F)(F)F)CC(=O)O + ClCl (chlorine) | 31.1 | 29.7 | -21.7 |